**Electron affinities of radicals (computed, isolated molecules, 298.15 K, machine-learned potential, ±0.4 kcal/mol)**

radical         anion            electron affinity (kcal/mol)
[O]B(O)C=CS     [O-]B(O)C=CS     72.7
OB(O)C=C[S]     OB(O)C=C[S-]     65.6
[O]C=CBr        [O-]C=CBr        50.8
[O]C=CC(F)(F)F  [O-]C=CC(F)(F)F  66.0
[O]C=CC(F)F     [O-]C=CC(F)F     62.2
[O]C=CC1CC1     [O-]C=CC1CC1     37.4
[O]C=CC1CO1     [O-]C=CC1CO1     49.5
[O]C=CCCO       [O-]C=CCCO       52.3
[O]C=CCF        [O-]C=CCF        53.0